A relaxed molecule: calculated positions (Å); atoms in no particular order

atom x y z
H1 0.690 0.145 -2.329
C2 0.735 0.560 -1.327
H3 -2.191 -2.558 1.779
O4 2.615 -2.145 -0.747
H5 -0.842 3.835 1.283
H6 0.402 -3.521 0.737
C7 2.370 -1.009 -0.423
C8 -0.099 -2.572 0.900
H9 0.966 0.049 0.734
H10 3.187 -0.281 -0.263
C11 -1.527 -1.165 0.117
H12 -1.539 -0.339 0.832
H13 -1.543 2.378 0.569
H14 -0.051 -2.065 -1.209
C15 -0.849 3.201 0.398
C16 0.974 -0.452 -0.240
H17 0.372 2.452 -2.084
H18 1.237 3.511 -0.018
C19 0.550 2.669 0.088
H20 0.272 -2.123 1.824
C21 0.564 1.877 -1.183
C22 -1.642 -2.526 0.840
H23 -2.031 -3.294 0.174
H24 0.914 2.075 0.926
H25 -1.232 3.789 -0.436
H26 -2.224 -0.945 -0.689
C27 -0.076 -1.543 -0.252

Bonds of each atom but hydrogen, with their lengths:
C2: H1 1.085, C16 1.504, C21 1.336
O4: C7 1.206
C7: O4 1.206, H10 1.106, C16 1.514
C8: H6 1.085, H20 1.092, C22 1.545, C27 1.545
C11: H12 1.093, C22 1.545, H26 1.088, C27 1.544
C15: H5 1.089, H13 1.090, C19 1.529, H25 1.090
C16: C2 1.504, C7 1.514, H9 1.095, C27 1.514
C19: C15 1.529, H18 1.092, C21 1.498, H24 1.090
C21: C2 1.336, H17 1.086, C19 1.498
C22: H3 1.088, C8 1.545, C11 1.545, H23 1.088
C27: C8 1.545, C11 1.544, H14 1.090, C16 1.514

Double bonds: C2=C21, O4=C7

SMILES: CC/C=C\[C@H](C=O)C1CCC1

Atoms in the order of the SMILES: C15, C19, C21, C2, C16, C7, O4, C27, C11, C22, C8